# Heats of reaction (computed, isolated molecules, 298.15 K, from a machine-learned potential, ±3 kJ/mol)

reaction: type | ΔH (kJ/mol)
CC(C)COC(=O)C[N+](=O)[O-] + C (methane) -> CC (ethane) + CCCOC(=O)C[N+](=O)[O-]: exchange of groups with methane | 18.8
CC(C)COC(=O)C[N+](=O)[O-] + ClCl (chlorine) -> CC(C)COC(=O)C(Cl)[N+](=O)[O-] + Cl (hydrogen chloride): chlorination of a saturated carbon | -87.1
CC(C)COC(=O)C[N+](=O)[O-] + O (water) -> CC(C)CO + O=C(O)C[N+](=O)[O-]: hydrolysis of the C(=O)-O bond | 26.6
CC(C)COC(=O)C[N+](=O)[O-] + 3 [H][H] (hydrogen) -> CC(C)COC(=O)CN + 2 O (water): reduction of the nitro group with hydrogen | -454.6